Bond dissociation enthalpies of N=CC=CC=O (calculated, gas phase, 298.15 K, machine-learned potential, ±0.4 kcal/mol)

| bond | radicals formed | bond dissociation enthalpy (kcal/mol) |
| --- | --- | --- |
| C-H | N=[C]C=CC=O + hydrogen atom ([H]) | 90.6 |
| C-H | N=CC=C[C]=O + hydrogen atom ([H]) | 91.0 |
| N-H | [N]=CC=CC=O + hydrogen atom ([H]) | 91.9 |
| C-C | [CH]=CC=N + formyl radical ([CH]=O) | 97.2 |
| C-C | [CH]=N + [CH]=CC=O | 103.8 |
| C-H | N=C[C]=CC=O + hydrogen atom ([H]) | 106.7 |
| C-H | N=CC=[C]C=O + hydrogen atom ([H]) | 113.3 |